**Calculated enthalpies of isomers of C10H13FN2O (gas phase, 298.15 K, machine-learned potential, ±0.6 kcal/mol)**

isomer	ΔH relative to the lowest isomer listed (kcal/mol)
N[C@@H](Cc1ccccc1)C(=O)NCF	0.0
CN(C)[C@@H](F)NC(=O)c1ccccc1	8.6